## Conformers (calculated, isolated molecules, atoms numbered as in the SMILES, hydrogens last, ±0.4 kJ/mol)

### CN(C)[C@H]1CCCC1=O

| conformer | shape | ΔE (kJ/mol) |
| --- | --- | --- |
| 1 | C1-N2-C4-C5 -74° | 0.00 |
| 2 | C1-N2-C4-C5 171° | 0.30 |
| 3 | C1-N2-C4-C5 54° | 0.56 |
| 4 | C1-N2-C4-C5 169° | 6.43 |
| 5 | C1-N2-C4-C5 70° | 10.56 |

### COCNS(=O)(=O)c1cccc(C(C)=O)c1

| conformer | shape | ΔE (kJ/mol) |
| --- | --- | --- |
| 1 | C1-O2-C3-N4 -179°; O2-C3-N4-S5 77°; C3-N4-S5-O6 172°; N4-S5-C8-C9 -90°; C11-C12-C13-C14 -179° | 0.00 |
| 2 | C1-O2-C3-N4 69°; O2-C3-N4-S5 -124°; C3-N4-S5-O6 174°; N4-S5-C8-C9 -86°; C11-C12-C13-C14 -177° | 1.31 |
| 3 | C1-O2-C3-N4 -68°; O2-C3-N4-S5 123°; C3-N4-S5-O6 -39°; N4-S5-C8-C9 -89°; C11-C12-C13-C14 -177° | 1.49 |
| 4 | C1-O2-C3-N4 -70°; O2-C3-N4-S5 122°; C3-N4-S5-O6 -171°; N4-S5-C8-C9 93°; C11-C12-C13-C14 3° | 3.34 |
| 5 | C1-O2-C3-N4 180°; O2-C3-N4-S5 -78°; C3-N4-S5-O6 -44°; N4-S5-C8-C9 -102°; C11-C12-C13-C14 -5° | 3.74 |

### CC#C/C=C/OCC(F)F

| conformer | shape | ΔE (kJ/mol) |
| --- | --- | --- |
| 1 | C4-C5-O6-C7 0°; C5-O6-C7-C8 179°; O6-C7-C8-F9 -70° | 0.00 |
| 2 | C4-C5-O6-C7 0°; C5-O6-C7-C8 81°; O6-C7-C8-F9 -174° | 4.95 |
| 3 | C4-C5-O6-C7 174°; C5-O6-C7-C8 -87°; O6-C7-C8-F9 -174° | 5.99 |
| 4 | C4-C5-O6-C7 0°; C5-O6-C7-C8 180°; O6-C7-C8-F9 -59° | 6.62 |
| 5 | C4-C5-O6-C7 9°; C5-O6-C7-C8 -95°; O6-C7-C8-F9 72° | 7.58 |

### O=C(O)OCC[C@H](F)O[C@H]1CCCC[C@H]1Cl

| conformer | shape | ΔE (kJ/mol) |
| --- | --- | --- |
| 1 | O1-C2-O3-H17 0°; O1-C2-O4-C5 1°; C2-O4-C5-C6 84°; O4-C5-C6-C7 60°; C5-C6-C7-F8 -179°; O9 on C10 equatorial; Cl16 on C15 axial | 0.00 |
| 2 | O1-C2-O3-H17 0°; O1-C2-O4-C5 1°; C2-O4-C5-C6 180°; O4-C5-C6-C7 -64°; C5-C6-C7-F8 -60°; O9 on C10 equatorial; Cl16 on C15 axial | 1.32 |
| 3 | O1-C2-O3-H17 -5°; O1-C2-O4-C5 0°; C2-O4-C5-C6 97°; O4-C5-C6-C7 -73°; C5-C6-C7-F8 -163°; O9 on C10 equatorial; Cl16 on C15 axial | 1.39 |
| 4 | O1-C2-O3-H17 0°; O1-C2-O4-C5 -1°; C2-O4-C5-C6 -82°; O4-C5-C6-C7 177°; C5-C6-C7-F8 178°; O9 on C10 equatorial; Cl16 on C15 axial | 3.95 |
| 5 | O1-C2-O3-H17 0°; O1-C2-O4-C5 -1°; C2-O4-C5-C6 179°; O4-C5-C6-C7 -176°; C5-C6-C7-F8 -57°; O9 on C10 equatorial; Cl16 on C15 axial | 7.07 |

### O=C(O)OCC[C@H](F)O[C@@H]1CCCC[C@H]1Cl

| conformer | shape | ΔE (kJ/mol) |
| --- | --- | --- |
| 1 | O1-C2-O3-H17 -1°; O1-C2-O4-C5 -2°; C2-O4-C5-C6 -166°; O4-C5-C6-C7 85°; C5-C6-C7-F8 71°; O9 on C10 axial; Cl16 on C15 axial | 0.00 |
| 2 | O1-C2-O3-H17 0°; O1-C2-O4-C5 -1°; C2-O4-C5-C6 -75°; O4-C5-C6-C7 -62°; C5-C6-C7-F8 74°; O9 on C10 axial; Cl16 on C15 axial | 1.05 |
| 3 | O1-C2-O3-H17 -1°; O1-C2-O4-C5 3°; C2-O4-C5-C6 75°; O4-C5-C6-C7 57°; C5-C6-C7-F8 -74°; O9 on C10 axial; Cl16 on C15 axial | 3.42 |
| 4 | O1-C2-O3-H17 -1°; O1-C2-O4-C5 -2°; C2-O4-C5-C6 -177°; O4-C5-C6-C7 55°; C5-C6-C7-F8 175° | 12.79 |
| 5 | O1-C2-O3-H17 0°; O1-C2-O4-C5 2°; C2-O4-C5-C6 82°; O4-C5-C6-C7 64°; C5-C6-C7-F8 -172° | 13.95 |

### O=C(O)OCC[C@H](F)O[C@@H]1CCCC[C@@H]1Cl

| conformer | shape | ΔE (kJ/mol) |
| --- | --- | --- |
| 1 | O1-C2-O3-H17 0°; O1-C2-O4-C5 1°; C2-O4-C5-C6 178°; O4-C5-C6-C7 -62°; C5-C6-C7-F8 -55°; O9 on C10 axial; Cl16 on C15 equatorial | 0.00 |
| 2 | O1-C2-O3-H17 0°; O1-C2-O4-C5 0°; C2-O4-C5-C6 178°; O4-C5-C6-C7 176°; C5-C6-C7-F8 -177°; O9 on C10 axial; Cl16 on C15 equatorial | 1.15 |
| 3 | O1-C2-O3-H17 0°; O1-C2-O4-C5 0°; C2-O4-C5-C6 -179°; O4-C5-C6-C7 -177°; C5-C6-C7-F8 -57°; O9 on C10 axial; Cl16 on C15 equatorial | 3.62 |
| 4 | O1-C2-O3-H17 -1°; O1-C2-O4-C5 -2°; C2-O4-C5-C6 -169°; O4-C5-C6-C7 84°; C5-C6-C7-F8 68°; O9 on C10 axial; Cl16 on C15 equatorial | 3.93 |
| 5 | O1-C2-O3-H17 0°; O1-C2-O4-C5 -1°; C2-O4-C5-C6 -81°; O4-C5-C6-C7 -171°; C5-C6-C7-F8 -56°; O9 on C10 axial; Cl16 on C15 equatorial | 4.36 |